Computed reaction enthalpies from bond strengths (isolated molecules, 298.15 K, bond dissociation enthalpies in kJ/mol, machine-learned potential, ±2 kJ/mol):

C=COC(=O)CBr + O → C=COC(=O)O + CBr; broken C-C in C=COC(=O)CBr 372.1, O-H in O 496.4; formed C-O in C=COC(=O)O 467.6, C-H in CBr 420.9; ΔH 868.5 - 888.5 = -20.0 kJ/mol

C=COC(=O)CC(=O)OC + O → C=COC(=O)O + COC(C)=O; broken C-C in C=COC(=O)CC(=O)OC 364.5, O-H in O 496.4; formed C-O in C=COC(=O)O 467.6, C-H in COC(C)=O 412.1; ΔH 860.9 - 879.7 = -18.8 kJ/mol

C=COC(=O)CC(C)(C)C + N → C=COC(=O)CN + CC(C)C; broken C-C in C=COC(=O)CC(C)(C)C 346.3, N-H in N 448.6; formed C-N in C=COC(=O)CN 343.9, C-H in CC(C)C 404.9; ΔH 794.9 - 748.8 = 46.1 kJ/mol

C=COC(=O)CC1CO1 + C → C=COC + O=CCC1CO1; broken O-C in C=COC(=O)CC1CO1 319.9, C-H in C 438.0; formed O-C in C=COC 268.2, C-H in O=CCC1CO1 374.2; ΔH 757.9 - 642.4 = 115.5 kJ/mol

C=COC(=O)CCC + OO → CCCC(=O)OC=CO + O; broken C-H in C=COC(=O)CCC 477.4, O-O in OO 209.5; formed C-O in CCCC(=O)OC=CO 464.8, H-O in O 496.4; ΔH 686.9 - 961.2 = -274.3 kJ/mol